Bonds broken and formed, computed (isolated molecules, 298.15 K, bond dissociation enthalpies in kJ/mol, from a machine-learned potential, ±2 kJ/mol)

CC(C)(C)C(C)(O)O + BrBr (bromine) -> CC(O)(O)C(C)(C)Br + CBr (bromomethane)
Broken: C-C in CC(C)(C)C(C)(O)O 362, Br-Br in BrBr (bromine) 192
Formed: C-Br in CC(O)(O)C(C)(C)Br 296, C-Br in CBr (bromomethane) 294
ΔH = 554 - 590 = -36 kJ/mol